Calculated reaction thermochemistry (isolated molecules, 298.15 K, ±0.02 eV)

{"reaction": "C=C=CCCC + water, O → CCCC=CCO", "heat_of_reaction_ev": -0.815, "gibbs_energy_of_reaction_ev": -0.341, "log10_k": 5.8}
{"reaction": "C=C=CCCC + hydrogen, [H][H] → C=CCCCC", "heat_of_reaction_ev": -1.679, "gibbs_energy_of_reaction_ev": -1.301, "log10_k": 22.0}
{"reaction": "C=C=CCCC + hydrogen chloride, Cl → CCCC=CCCl", "heat_of_reaction_ev": -1.080, "gibbs_energy_of_reaction_ev": -0.620, "log10_k": 10.5}
{"reaction": "C=C=CCCC + 1,3-butadiene, C=CC=C → C=C1CC=CCC1CCC", "heat_of_reaction_ev": -2.209, "gibbs_energy_of_reaction_ev": -1.551, "log10_k": 26.2}
{"reaction": "C=C=CCCC#N + 1,3-butadiene, C=CC=C → N#CCCC=C1CC=CCC1", "heat_of_reaction_ev": -2.224, "gibbs_energy_of_reaction_ev": -1.560, "log10_k": 26.4}
{"reaction": "C=C=CCCC#N + chlorine, ClCl → C=C=CCC(Cl)C#N + hydrogen chloride, Cl", "heat_of_reaction_ev": -1.025, "gibbs_energy_of_reaction_ev": -0.991, "log10_k": 16.8}
{"reaction": "C=C=CCCC#N + water, O → C=C=CCCC(N)=O", "heat_of_reaction_ev": -0.739, "gibbs_energy_of_reaction_ev": -0.279, "log10_k": 4.7}
{"reaction": "C=C=CCCC#N + water, O → N#CCCC=CCO", "heat_of_reaction_ev": -0.838, "gibbs_energy_of_reaction_ev": -0.303, "log10_k": 5.1}
{"reaction": "C=C=CCCC(=O)O + hydrogen, [H][H] → CC=CCCC(=O)O", "heat_of_reaction_ev": -1.780, "gibbs_energy_of_reaction_ev": -1.399, "log10_k": 23.6}
{"reaction": "C=C=CCCC(=O)O + chlorine, ClCl → C=C=CC(Cl)CC(=O)O + hydrogen chloride, Cl", "heat_of_reaction_ev": -1.262, "gibbs_energy_of_reaction_ev": -1.226, "log10_k": 20.7}
{"reaction": "C=C=CCCC(=O)O + hydrogen bromide, Br → CC(Br)=CCCC(=O)O", "heat_of_reaction_ev": -1.310, "gibbs_energy_of_reaction_ev": -0.820, "log10_k": 13.9}
{"reaction": "C=C=CCCC(=O)O + methane, C → C=C=CC + propionic acid, CCC(=O)O", "heat_of_reaction_ev": 0.116, "gibbs_energy_of_reaction_ev": 0.017, "log10_k": -0.3}
{"reaction": "C=C=CCCC(C)=O + hydrogen bromide, Br → CC(=O)CCC=CCBr", "heat_of_reaction_ev": -1.198, "gibbs_energy_of_reaction_ev": -0.710, "log10_k": 12.0}
{"reaction": "C=C=CCCC(C)=O + hydrogen, [H][H] → CC=CCCC(C)=O", "heat_of_reaction_ev": -1.776, "gibbs_energy_of_reaction_ev": -1.387, "log10_k": 23.4}
{"reaction": "C=C=CCCC(C)=O + hydrogen, [H][H] → C=CCCCC(C)=O", "heat_of_reaction_ev": -1.693, "gibbs_energy_of_reaction_ev": -1.284, "log10_k": 21.7}
{"reaction": "C=C=CCCC(C)=O + chlorine, ClCl → C=C=CC(Cl)CC(C)=O + hydrogen chloride, Cl", "heat_of_reaction_ev": -1.296, "gibbs_energy_of_reaction_ev": -1.246, "log10_k": 21.1}
{"reaction": "C=C=CCCC=C + bromine, BrBr → C=CCCC=C(Br)CBr", "heat_of_reaction_ev": -1.678, "gibbs_energy_of_reaction_ev": -1.164, "log10_k": 19.7}
{"reaction": "C=C=CCCC=C + 1,3-butadiene, C=CC=C → C=C=CCCC1CC=CCC1", "heat_of_reaction_ev": -1.722, "gibbs_energy_of_reaction_ev": -1.057, "log10_k": 17.9}
{"reaction": "C=C=CCCC=C + chlorine, ClCl → C=C=CC(Cl)CC=C + hydrogen chloride, Cl", "heat_of_reaction_ev": -1.313, "gibbs_energy_of_reaction_ev": -1.284, "log10_k": 21.7}
{"reaction": "C=C=CCCC=C + hydrogen chloride, Cl → C=C=CCCC(C)Cl", "heat_of_reaction_ev": -0.776, "gibbs_energy_of_reaction_ev": -0.302, "log10_k": 5.1}
{"reaction": "C=C=CCCCl + water, O → C=C=CCCO + hydrogen chloride, Cl", "heat_of_reaction_ev": 0.272, "gibbs_energy_of_reaction_ev": 0.292, "log10_k": -4.9}
{"reaction": "C=C=CCCCl + water, O → CC(O)=CCCCl", "heat_of_reaction_ev": -1.240, "gibbs_energy_of_reaction_ev": -0.723, "log10_k": 12.2}
{"reaction": "C=C=CCCCl + chlorine, ClCl → C=C=CC(Cl)CCl + hydrogen chloride, Cl", "heat_of_reaction_ev": -1.265, "gibbs_energy_of_reaction_ev": -1.232, "log10_k": 20.8}
{"reaction": "C=C=CCCCl + methane, C → allene, C=C=C + CCCCl", "heat_of_reaction_ev": 0.156, "gibbs_energy_of_reaction_ev": 0.130, "log10_k": -2.2}
{"reaction": "C=C=CCCF + hydrogen chloride, Cl → C=C(Cl)CCCF", "heat_of_reaction_ev": -1.186, "gibbs_energy_of_reaction_ev": -0.700, "log10_k": 11.8}
{"reaction": "C=C=CCCF + hydrogen bromide, Br → C=CC(Br)CCF", "heat_of_reaction_ev": -1.213, "gibbs_energy_of_reaction_ev": -0.732, "log10_k": 12.4}
{"reaction": "C=C=CCCF + hydrogen chloride, Cl → FCCC=CCCl", "heat_of_reaction_ev": -1.074, "gibbs_energy_of_reaction_ev": -0.611, "log10_k": 10.3}
{"reaction": "C=C=CCCF + water, O → CC(O)=CCCF", "heat_of_reaction_ev": -1.265, "gibbs_energy_of_reaction_ev": -0.744, "log10_k": 12.6}
{"reaction": "C=C=CCCOC + hydrogen chloride, Cl → COCCC=CCCl", "heat_of_reaction_ev": -1.082, "gibbs_energy_of_reaction_ev": -0.620, "log10_k": 10.5}
{"reaction": "C=C=CCCOC + 1,3-butadiene, C=CC=C → C=C1CC=CCC1CCOC", "heat_of_reaction_ev": -2.196, "gibbs_energy_of_reaction_ev": -1.529, "log10_k": 25.8}
{"reaction": "C=C=CCCOC + water, O → C=C(O)CCCOC", "heat_of_reaction_ev": -1.196, "gibbs_energy_of_reaction_ev": -0.666, "log10_k": 11.3}
{"reaction": "C=C=CCCOC + water, O → COCCC=CCO", "heat_of_reaction_ev": -0.803, "gibbs_energy_of_reaction_ev": -0.325, "log10_k": 5.5}